Computed electron affinities of radicals (isolated molecules, 298.15 K, machine-learned potential, ±0.5 kcal/mol)

radical: anion, electron affinity (kcal/mol)
c1nc2c(s1)CC[N]C2: c1nc2c(s1)CC[N-]C2, 26.8